## Calculated bond dissociation enthalpies of FC1CCCC(Br)N1 (isolated molecules, 298.15 K, some bonds left out, ±0.5 kcal/mol)

bond  radicals formed                         bond dissociation enthalpy (kcal/mol)
C-Br  FC1CCC[CH]N1 + bromine atom ([Br])      67.6
C-H   FC1CCC[C](Br)N1 + hydrogen atom ([H])   94.6
C-H   F[C]1CCCC(Br)N1 + hydrogen atom ([H])   96.2
N-H   FC1CCCC(Br)[N]1 + hydrogen atom ([H])   100.6
C-H   FC1C[CH]CC(Br)N1 + hydrogen atom ([H])  100.7
C-H   FC1[CH]CCC(Br)N1 + hydrogen atom ([H])  102.1
C-F   fluorine atom ([F]) + BrC1CCC[CH]N1     111.8